# Tautomers, calculated (gas phase, 298.15 K, from a machine-learned potential, ±2 kJ/mol)

{"tautomer_a": "NCCN=C(O)OCC1CC1", "tautomer_b": "NCCNC(=O)OCC1CC1", "delta_h_a_to_b_kj_per_mol": -73, "delta_g_a_to_b_kj_per_mol": -78, "b_at_equilibrium": ">99"}
{"tautomer_a": "NCCN=C(O)OCCl", "tautomer_b": "NCCNC(=O)OCCl", "delta_h_a_to_b_kj_per_mol": -60, "delta_g_a_to_b_kj_per_mol": -67, "b_at_equilibrium": ">99"}
{"tautomer_a": "NCCOC(O)=NCBr", "tautomer_b": "NCCOC(=O)NCBr", "delta_h_a_to_b_kj_per_mol": -76, "delta_g_a_to_b_kj_per_mol": -76, "b_at_equilibrium": ">99"}
{"tautomer_a": "NCCOC(O)=NCC(=O)O", "tautomer_b": "NCCOC(=O)NCC(=O)O", "delta_h_a_to_b_kj_per_mol": -78, "delta_g_a_to_b_kj_per_mol": -84, "b_at_equilibrium": ">99"}
{"tautomer_a": "NCCOC(O)=NC=C(O)O", "tautomer_b": "NCCOC(=O)NCC(=O)O", "delta_h_a_to_b_kj_per_mol": -159, "delta_g_a_to_b_kj_per_mol": -160, "b_at_equilibrium": ">99"}
{"tautomer_a": "NCCOC(=O)NC=C(O)O", "tautomer_b": "NCCOC(=O)NCC(=O)O", "delta_h_a_to_b_kj_per_mol": -86, "delta_g_a_to_b_kj_per_mol": -90, "b_at_equilibrium": ">99"}
{"tautomer_a": "NCCOC(O)=NCC(F)(F)F", "tautomer_b": "NCCOC(=O)NCC(F)(F)F", "delta_h_a_to_b_kj_per_mol": -79, "delta_g_a_to_b_kj_per_mol": -79, "b_at_equilibrium": ">99"}
{"tautomer_a": "NCCOC(O)=NCC1CC1", "tautomer_b": "NCCOC(=O)NCC1CC1", "delta_h_a_to_b_kj_per_mol": -85, "delta_g_a_to_b_kj_per_mol": -84, "b_at_equilibrium": ">99"}
{"tautomer_a": "NCCOC(O)=NCCO", "tautomer_b": "NCCOC(=O)NCCO", "delta_h_a_to_b_kj_per_mol": -83, "delta_g_a_to_b_kj_per_mol": -77, "b_at_equilibrium": ">99"}
{"tautomer_a": "NCCOC(O)=NCO", "tautomer_b": "NCCOC(=O)NCO", "delta_h_a_to_b_kj_per_mol": -79, "delta_g_a_to_b_kj_per_mol": -82, "b_at_equilibrium": ">99"}